## Calculated conformers (gas phase, atoms numbered as in the SMILES, hydrogens last, ±0.1 kcal/mol)

### Cc1ccc(CC(=O)/C=C/P(C)C)cc1

conformer: shape | ΔE (kcal/mol)
1: C4-C5-C6-C7 -67°; C5-C6-C7-O8 112°; C6-C7-C9-C10 179°; C9-C10-P11-C12 125° | 0.00
2: C4-C5-C6-C7 133°; C5-C6-C7-O8 105°; C6-C7-C9-C10 3°; C9-C10-P11-C12 -118° | 1.02
3: C4-C5-C6-C7 -129°; C5-C6-C7-O8 -106°; C6-C7-C9-C10 3°; C9-C10-P11-C12 130° | 1.02
4: C4-C5-C6-C7 -66°; C5-C6-C7-O8 109°; C6-C7-C9-C10 179°; C9-C10-P11-C12 125° | 1.22
5: C4-C5-C6-C7 118°; C5-C6-C7-O8 115°; C6-C7-C9-C10 174°; C9-C10-P11-C12 117° | 1.26

### Cc1ccc(CC(=O)/C=C\P(C)C)cc1

1: C4-C5-C6-C7 66°; C5-C6-C7-O8 -116°; C6-C7-C9-C10 171°; C9-C10-P11-C12 75° | 0.00
2: C4-C5-C6-C7 114°; C5-C6-C7-O8 115°; C6-C7-C9-C10 -172°; C9-C10-P11-C12 -174° | 0.00
3: C4-C5-C6-C7 118°; C5-C6-C7-O8 112°; C6-C7-C9-C10 -175°; C9-C10-P11-C12 -171° | 0.02
4: C4-C5-C6-C7 63°; C5-C6-C7-O8 -116°; C6-C7-C9-C10 -170°; C9-C10-P11-C12 -176° | 0.09

### O=C(Nc1ccc2ccccc2c1)[C@@H]1C[C@@H]2CC[C@@H](F)[C@@H]2C1

1: O1-C2-N3-C4 1°; C2-N3-C4-C5 -179°; O1-C2-C14-C15 61° | 0.00
2: O1-C2-N3-C4 -2°; C2-N3-C4-C5 5°; O1-C2-C14-C15 65° | 0.65
3: O1-C2-N3-C4 2°; C2-N3-C4-C5 -178°; O1-C2-C14-C15 7° | 2.42
4: O1-C2-N3-C4 0°; C2-N3-C4-C5 -178°; O1-C2-C14-C15 54° | 2.76
5: O1-C2-N3-C4 -1°; C2-N3-C4-C5 -179°; O1-C2-C14-C15 64° | 2.79